Isomers, calculated (isolated molecules, 298.15 K, ±0.3 kcal/mol)

**C15H18N2O3S3**

isomer	enthalpy above the lowest of these (kcal/mol)
O=S(=O)(NC#Cc1cc(O)ccn1)[C@]12CCCS[C@H]1SCCC2	0.0
O=S(=O)(NC#Cc1cc(O)ccn1)[C@]12CCCS[C@@H]1SCCC2	2.2

**C8H11NO3S**

isomer	enthalpy above the lowest of these (kcal/mol)
CS[C@@H]1C(=O)NC(=O)[C@@H]1CC(C)=O	0.4
CS[C@@H]1C(=O)NC(=O)[C@H]1CC(C)=O	0.0